Computed tautomers (gas phase, 298.15 K, ±3 kJ/mol)

{"tautomer_a": "C=C(O)Oc1ccc2ccc(C(N)=O)nc2c1", "tautomer_b": "CC(=O)Oc1ccc2ccc(C(N)=O)nc2c1", "delta_h_a_to_b_kj_per_mol": -102.7, "delta_g_a_to_b_kj_per_mol": -104.9}
{"tautomer_a": "C=C(O)Oc1ccc2ccc(C(=N)O)nc2c1", "tautomer_b": "CC(=O)Oc1ccc2ccc(C(N)=O)nc2c1", "delta_h_a_to_b_kj_per_mol": -160.4, "delta_g_a_to_b_kj_per_mol": -164.0}
{"tautomer_a": "CC(=O)Oc1ccc2ccc(C(=N)O)nc2c1", "tautomer_b": "CC(=O)Oc1ccc2ccc(C(N)=O)nc2c1", "delta_h_a_to_b_kj_per_mol": -46.9, "delta_g_a_to_b_kj_per_mol": -49.4}